Bonds broken and formed (calculated, gas phase, 298.15 K, bond dissociation enthalpies in kcal/mol, from a machine-learned potential, ±0.6 kcal/mol)

CC(C)(Cc1ccccc1)C[N+](=O)[O-] + N -> CC(C)(N)Cc1ccccc1 + C[N+](=O)[O-]
Broken: C-C in CC(C)(Cc1ccccc1)C[N+](=O)[O-] 88.6, N-H in N 107.2
Formed: C-N in CC(C)(N)Cc1ccccc1 86.3, C-H in C[N+](=O)[O-] 101.0
ΔH = 195.8 - 187.3 = 8.5 kcal/mol